Reaction enthalpies from bond strengths (computed, isolated molecules, 298.15 K, bond dissociation enthalpies in kJ/mol, ±2 kJ/mol)

NC(=O)C=CCC=O + hydrogen bromide, Br → O=CBr + CC=CC(N)=O
Broken: C-C in NC(=O)C=CCC=O 279, Br-H in hydrogen bromide, Br 365
Formed: C-Br in O=CBr 283, C-H in CC=CC(N)=O 359
ΔH = 644 - 642 = 2 kJ/mol

NC=CC(C=O)C(=O)O + methane, C → CC(C=CN)C(=O)O + formaldehyde, C=O
Broken: C-C in NC=CC(C=O)C(=O)O 237, C-H in methane, C 438
Formed: C-C in CC(C=CN)C(=O)O 259, C-H in formaldehyde, C=O 368
ΔH = 675 - 627 = 48 kJ/mol

NCC=CC(C=O)B(O)O + ammonia, N → NB(O)O + NCC=CCC=O
Broken: B-C in NCC=CC(C=O)B(O)O 353, N-H in ammonia, N 449
Formed: B-N in NB(O)O 539, C-H in NCC=CCC=O 333
ΔH = 802 - 872 = -70 kJ/mol